Tautomers, computed (gas phase, 298.15 K, ±0.3 kcal/mol):

tautomer A: tautomer B | ΔH (A to B) (kcal/mol) | ΔG (A to B) (kcal/mol)
CC(O)=CSCCN: CC(=O)CSCCN | -4.8 | -5.5
C=C(O)CSCCN: CC(=O)CSCCN | -9.5 | -10.9
C=C(O)CSCO: CC(=O)CSCO | -11.3 | -11.7
CC(O)=CSCO: CC(=O)CSCO | -7.0 | -7.3
CC(O)=CSCS: CC(=O)CSCS | -5.6 | -5.7
C=C(O)CSCS: CC(=O)CSCS | -10.6 | -10.9